Proton affinities, computed (isolated molecules, 298.15 K, from a machine-learned potential, ±0.5 kcal/mol):

**CC(=O)CC=Cc1cccc(C(C)(C)C)c1**

ion formed: atom, proton affinity (kcal/mol)
CC(=[OH+])CC=Cc1cccc(C(C)(C)C)c1: O, 206.8

**COC1CC(Br)CCC1=O**

COC1CC(Br)CCC1=[OH+]: O, 205.8
C[OH+]C1CC(Br)CCC1=O: O, 202.1

**NC(CO)C(=O)NCC1CC1**

NC(CO)C(=[OH+])NCC1CC1: O, 225.0
[NH3+]C(CO)C(=O)NCC1CC1: N, 224.9

**C#Cc1cccc(CCC(=O)OC)c1**

C#Cc1cccc(CCC(=[OH+])OC)c1: O, 205.7
C#Cc1cccc(CCC(=O)[OH+]C)c1: O, 189.1

**CC#CC=NC**

CC#CC=[NH+]C: N, 225.6